Hydrogenation of the C=O bond with [H][H] by substituent, calculated (isolated molecules, 298.15 K, machine-learned potential, ±2 kJ/mol)

substituent: molecule, product, reaction enthalpy (kJ/mol)
H: C=C(C)CC=O, C=C(C)CCO, -75.9
fluoromethyl: C=C(C)CC(=O)CF, C=C(C)CC(O)CF, -75.0
ethynyl: C#CC(=O)CC(=C)C, C#CC(O)CC(=C)C, -67.6
4-nitrophenyl: C=C(C)CC(=O)c1ccc([N+](=O)[O-])cc1, C=C(C)CC(O)c1ccc([N+](=O)[O-])cc1, -65.5
cyclobutyl: C=C(C)CC(=O)C1CCC1, C=C(C)CC(O)C1CCC1, -64.5
vinyl: C=CC(=O)CC(=C)C, C=CC(O)CC(=C)C, -59.4
cyclopropyl: C=C(C)CC(=O)C1CC1, C=C(C)CC(O)C1CC1, -51.4